**Electron affinities of radicals (computed, gas phase, 298.15 K, ±0.5 kcal/mol)**

{"radical": "[CH2]C(=O)OCC(N)CN(C)C", "anion": "[CH2-]C(=O)OCC(N)CN(C)C", "electron_affinity_kcal_per_mol": 43.6}
{"radical": "CC(=O)OCC([NH])CN(C)C", "anion": "CC(=O)OCC([NH-])CN(C)C", "electron_affinity_kcal_per_mol": 27.7}
{"radical": "[CH2]C(=O)Oc1cccc(C(=O)NCCO)c1", "anion": "[CH2-]C(=O)Oc1cccc(C(=O)NCCO)c1", "electron_affinity_kcal_per_mol": 59.5}
{"radical": "CC(=O)Oc1cccc(C(=O)[N]CCO)c1", "anion": "CC(=O)Oc1cccc(C(=O)[N-]CCO)c1", "electron_affinity_kcal_per_mol": 78.3}
{"radical": "CC(=O)Oc1cccc(C(=O)NCC[O])c1", "anion": "CC(=O)Oc1cccc(C(=O)NCC[O-])c1", "electron_affinity_kcal_per_mol": 62.6}
{"radical": "[C]#Cc1coc(C(N)=O)n1", "anion": "[C-]#Cc1coc(C(N)=O)n1", "electron_affinity_kcal_per_mol": 81.4}
{"radical": "C#Cc1coc(C([NH])=O)n1", "anion": "C#Cc1coc(C([NH-])=O)n1", "electron_affinity_kcal_per_mol": 77.8}
{"radical": "[CH2]C(=O)NCn1ccc(B(O)O)c1", "anion": "[CH2-]C(=O)NCn1ccc(B(O)O)c1", "electron_affinity_kcal_per_mol": 48.6}
{"radical": "CC(=O)[N]Cn1ccc(B(O)O)c1", "anion": "CC(=O)[N-]Cn1ccc(B(O)O)c1", "electron_affinity_kcal_per_mol": 77.2}
{"radical": "CC(=O)NCn1ccc(B([O])O)c1", "anion": "CC(=O)NCn1ccc(B([O-])O)c1", "electron_affinity_kcal_per_mol": 72.2}
{"radical": "[O]Cc1ccc2ccc([N+](=O)[O-])cc2n1", "anion": "O=[N+]([O-])c1ccc2ccc(C[O-])nc2c1", "electron_affinity_kcal_per_mol": 60.8}
{"radical": "[C]#CCOc1cccc(N)c1", "anion": "[C-]#CCOc1cccc(N)c1", "electron_affinity_kcal_per_mol": 78.0}
{"radical": "C#CCOc1cccc([NH])c1", "anion": "C#CCOc1cccc([NH-])c1", "electron_affinity_kcal_per_mol": 40.8}
{"radical": "CC(=O)OOC(=O)[CH]C(=O)O", "anion": "CC(=O)OOC(=O)[CH-]C(=O)O", "electron_affinity_kcal_per_mol": 79.9}
{"radical": "CC(=O)OOC(=O)CC([O])=O", "anion": "CC(=O)OOC(=O)CC(=O)[O-]", "electron_affinity_kcal_per_mol": 98.7}
{"radical": "O=C([CH]C=NO)Nc1cnco1", "anion": "O=C([CH-]C=NO)Nc1cnco1", "electron_affinity_kcal_per_mol": 56.8}
{"radical": "O=C(CC=NO)[N]c1cnco1", "anion": "O=C(CC=NO)[N-]c1cnco1", "electron_affinity_kcal_per_mol": 69.3}